## Bonds broken and formed, calculated (isolated molecules, 298.15 K, bond dissociation enthalpies in kcal/mol, from a machine-learned potential, ±0.6 kcal/mol)

FC(F)(F)CSCCc1ccccc1 + hydrogen ([H][H]) -> CSCC(F)(F)F + toluene (Cc1ccccc1): ΔH -8.0 kcal/mol
  broken: C-C in FC(F)(F)CSCCc1ccccc1 72.5, H-H in hydrogen ([H][H]) 104.1
  formed: C-H in CSCC(F)(F)F 95.1, C-H in toluene (Cc1ccccc1) 89.5

CS(=O)(=O)CC(=O)OCCc1ccccc1 + chloromethane (CCl) -> toluene (Cc1ccccc1) + CS(=O)(=O)CC(=O)OCCCl: ΔH 1.2 kcal/mol
  broken: C-C in CS(=O)(=O)CC(=O)OCCc1ccccc1 105.4, C-Cl in chloromethane (CCl) 83.6
  formed: C-C in toluene (Cc1ccccc1) 103.0, C-Cl in CS(=O)(=O)CC(=O)OCCCl 84.8

C#Cc1nc(C=O)c[nH]1 + chloromethane (CCl) -> Cc1nc(C=O)c[nH]1 + chloroacetylene (C#CCl): ΔH 6.3 kcal/mol
  broken: C-C in C#Cc1nc(C=O)c[nH]1 143.0, C-Cl in chloromethane (CCl) 83.6
  formed: C-C in Cc1nc(C=O)c[nH]1 110.7, C-Cl in chloroacetylene (C#CCl) 109.6